# Calculated bond lengths and angles of COC(=O)[C@@H]1OC[C@@H](N(C)C)[C@H]1NC(=O)c1cc(C)ns1 (gas phase, atoms numbered as in the SMILES, hydrogens last)

bond     length (Å)
C1-O2    1.433
O2-C3    1.335
C3=O4    1.205
C3-C5    1.522
C5-O6    1.407
O6-C7    1.426
C7-C8    1.535
C8-N9    1.457
N9-C10   1.458
N9-C11   1.458
C8-C12   1.536
C12-N13  1.443
N13-C14  1.353
C14=O15  1.222
C14-C16  1.483
C16:C17  1.372
C17:C18  1.420
C18-C19  1.495
C18:N20  1.322
N20:S21  1.642
C12-C5   1.531
S21:C16  1.703
C1-H22   1.087
C1-H23   1.083
C1-H24   1.086
C5-H25   1.087
C7-H26   1.089
C7-H27   1.092
C8-H28   1.098
C10-H29  1.099
C10-H30  1.088
C10-H31  1.087
C11-H32  1.088
C11-H33  1.099
C11-H34  1.088
C12-H35  1.091
N13-H36  1.009
C17-H37  1.080
C19-H38  1.089
C19-H39  1.086
C19-H40  1.090

angle      value (degrees)
C1-O2-C3   114.6
O2-C3-O4   124.5
O2-C3-C5   111.0
O4-C3-C5   124.4
C3-C5-O6   110.8
C3-C5-C12  109.6
O6-C5-C12  105.4
C5-O6-C7   109.9
O6-C7-C8   107.2
C7-C8-N9   112.8
C7-C8-C12  102.2
N9-C8-C12  112.8
C8-N9-C10  110.5
C8-N9-C11  110.3